Geometry (computed, gas phase, Å, at the energy minimum):

35
C11H21O2P
P -2.0673 -1.6372 1.7140
C -3.0621 2.0119 1.2124
H 2.4355 -1.0517 0.1619
H 3.0180 0.7095 -3.0878
H -1.9791 -1.1994 -0.7060
H 3.6660 0.1754 -0.1132
H 0.1238 -2.0181 0.6436
O -0.7477 0.5992 0.7346
C 0.5749 0.7892 0.9338
C -0.4417 -2.4483 1.4691
C 2.5535 1.3415 -2.3302
H 3.3647 -1.0599 -1.3409
H 0.2838 -1.0205 -1.2441
H 1.8406 1.9995 -2.8291
C 1.2239 1.4491 -0.2546
C 1.8592 0.4828 -1.2746
C 0.7887 -0.3672 -1.9538
H -0.8861 0.1826 2.7485
H -2.4705 2.2628 0.3445
H -0.6088 -3.5060 1.2669
H -2.9301 -2.6454 -0.3021
C 2.8898 -0.4173 -0.5984
H 0.4842 2.0665 -0.7647
H -3.6200 -1.0413 -0.0483
H 0.1471 -2.3618 2.3811
C -2.7117 1.0192 2.0277
H 0.0319 0.2601 -2.4276
H 2.0053 2.0944 0.1469
O 1.1523 0.4768 1.9445
C -1.5175 0.1367 1.8589
H 3.3320 1.9592 -1.8803
H -3.9502 2.5941 1.4081
H 1.2419 -0.9944 -2.7226
H -3.3245 0.7802 2.8889
C -2.6995 -1.6222 -0.0071
SMILES: C=C[C@H](OC(=O)CC(C)(C)C)P(C)C

24
C8H11F3O2
C 1.9162 0.8440 -0.8278
C -1.0795 -1.0509 -0.0778
H 3.0475 2.4300 -1.6670
H 1.5837 -0.2729 1.7681
F -1.7919 0.3623 -1.8610
C 0.4157 -0.7709 0.0100
H 1.6500 2.9492 -0.6933
H -1.2120 -2.1035 0.1808
H 0.7191 -1.7995 1.8506
C 2.0151 2.2197 -1.4136
H 1.3855 2.2862 -2.2981
O 0.6343 0.5424 -0.5348
H -2.6324 -0.5686 1.3787
C -1.7039 -0.9009 -1.4416
F -2.9526 -1.3955 -1.4396
H -1.8944 0.8232 0.5983
O 2.8360 0.0924 -0.6361
H 1.0339 -1.4832 -0.5289
H -0.3946 0.9579 2.3513
F -1.0140 -1.5801 -2.3690
C -0.6013 -0.0810 2.1045
C 0.6486 -0.7646 1.5131
C -1.6932 -0.1634 1.0106
H -0.9157 -0.5723 3.0226
SMILES: CC(=O)O[C@H]1CCC[C@H]1C(F)(F)F

18
C5H10O2Si
H 2.2078 -0.5031 0.2441
O 0.1254 -1.1335 -1.0187
H 0.3713 1.9823 0.1782
H 1.4468 0.3802 1.5716
H -1.1060 -1.0365 1.1731
C 1.1385 -1.6876 1.6143
H -2.4356 2.1984 -0.5839
H 1.0361 1.2967 -1.3013
H -0.6624 -1.0133 -1.5577
O -1.0872 -0.1897 0.7116
H -1.8867 0.6515 -2.3392
C 1.3191 -0.4441 0.8711
H 0.7579 -3.5928 2.7820
C 0.1869 1.2583 -0.6183
C 0.1105 -0.1401 -0.0215
H -1.0621 2.8950 -2.4251
Si -1.3810 1.7747 -1.5179
C 0.9206 -2.6961 2.2375
SMILES: C#CCC(O)(O)C[SiH3]

23
C5H13NO3S
H 0.3607 -1.7104 0.1218
H 2.8545 3.0164 -0.4705
H 1.1881 3.1605 -1.0757
H -2.5577 -2.9721 -1.9281
C 2.0320 2.4771 -0.9489
H -2.0053 -2.4407 0.4464
C -0.4689 -1.0117 0.0095
H -0.8313 -3.1867 -1.6524
O 1.6584 1.3426 -0.1940
H 2.0279 2.2140 1.6351
S -0.6234 -0.1604 1.5569
C 1.2168 1.7163 1.0963
H -0.1960 -0.2605 -0.7300
N 0.8180 0.5682 1.8443
C -1.6350 -2.4510 -1.6796
H 1.5439 -0.0801 2.1095
H -1.4190 -1.7476 -2.4837
C -1.7632 -1.7309 -0.3443
O -0.7691 -1.1427 2.5817
H 2.3567 2.1227 -1.9219
H -2.5736 -1.0035 -0.3840
O -1.5751 0.8901 1.3847
H 0.3605 2.3901 1.0268
SMILES: CCCS(=O)(=O)NCOC

19
C5H8O4S2
H -1.1941 3.0510 1.4016
C -1.5216 -0.2094 -0.9454
O 2.5609 -0.0058 -0.5829
H -1.9815 2.1303 2.7150
S -1.3975 -1.8419 -0.1355
C -1.2628 2.0908 1.9053
H 1.3509 -3.0201 -0.7949
O -1.7545 1.0898 1.0056
H -0.9684 -0.2165 -1.8777
H 2.5099 -2.3096 0.3757
C 1.8205 -0.9668 -1.1517
C 1.6218 -2.1347 -0.2294
H -2.5879 -0.0745 -1.1243
C -0.9998 0.9046 -0.0798
O -0.0139 1.5501 -0.3350
H 2.4657 0.7812 -1.1355
H -0.2808 1.8065 2.2740
O 1.3326 -0.8767 -2.2486
S 0.3005 -1.7482 0.9635
SMILES: COC(=O)CSSCC(=O)O

22
C10H11Cl
Cl -1.8672 0.3982 -3.8075
H 1.7652 -0.9522 2.2864
H -0.1059 -1.2200 3.9391
C -0.2696 -0.9730 2.8959
H -2.2179 -1.7559 2.9072
C 0.6379 0.0281 0.7629
H -1.6471 -1.0463 1.2981
H 0.4659 0.3944 -4.0334
C 0.0958 0.6151 -1.9306
C 0.9283 -0.8952 -0.2401
H 0.8914 -1.3340 -2.3400
H -0.1604 1.9863 -3.5632
H -0.1648 1.9746 1.1671
H -0.6404 2.4917 -1.1978
C -0.1976 1.5405 -0.9318
C 0.8896 -0.3028 2.2060
C 0.6613 -0.6064 -1.5724
H 1.1408 0.6091 2.7540
C -0.2032 0.9210 -3.3603
C -1.4393 -1.2733 2.3348
H 1.3665 -1.8486 0.0260
C 0.0707 1.2486 0.3996
SMILES: C=CCc1ccc(CCl)cc1